# Calculated geometry (gas phase, Å, at the energy minimum)

29
C8H14N4OS2
H -3.7558 0.9557 -0.3680
H 0.5031 -0.6903 -1.8751
N 5.1674 1.1223 -0.7942
N 1.8359 0.0095 -0.4369
C -2.7145 -1.2416 0.4575
C 3.0907 0.5309 -0.2537
H -4.8500 -1.4816 0.4818
H -2.5789 -1.6452 -0.5505
C 1.4457 -0.1506 -1.8322
C 5.1952 1.3395 0.4789
H 6.0631 1.7133 0.9965
H -1.6132 0.5049 -1.1655
H 1.2812 0.5878 1.4583
H 0.0161 -1.3423 1.6337
S -0.2437 1.8097 0.0740
N 3.9497 0.6650 -1.2286
H 1.3325 0.8154 -2.3264
H 2.2103 -0.7200 -2.3498
H -1.8123 0.2409 1.7238
H -4.2489 -0.2483 1.5883
H -2.5959 -2.0730 1.1567
C -1.6307 -0.2175 0.7480
C -0.2145 -0.7980 0.7189
N -1.6604 0.8896 -0.2251
S 3.7151 0.9952 1.3047
C -4.1220 -0.6796 0.5887
C 0.7986 0.3414 0.5162
H -0.1313 -1.5032 -0.1086
O -4.4325 0.2701 -0.4114

Structure: CN(c1nncs1)[C@@H]1C[C@H](CCO)NS1

24
C6H12N2O3S
H -1.6655 -1.7891 1.9033
H 1.6039 1.6323 0.6149
H 1.0703 -0.7757 -4.4413
C 1.4566 -0.2496 -0.1048
C 0.7957 -0.0103 -3.7259
C 0.1858 -0.8733 0.4958
N 0.0807 -0.7236 1.8318
S -2.1586 0.3001 2.9925
C 1.0438 0.3427 -1.4416
H -3.2645 1.7147 1.4665
C -2.5868 0.8744 1.3394
O 0.5626 1.4444 -1.5417
H 1.2592 0.9399 -3.9756
H -0.2831 0.1117 -3.6863
N 2.0486 0.7363 0.7842
H -3.0816 0.0869 0.7766
H -1.7038 1.2106 0.7999
O -0.6187 -1.4562 -0.2102
H 2.1555 -1.0672 -0.2739
O 1.2763 -0.4801 -2.4583
H 3.0310 0.8508 0.5787
H 0.7642 -0.1180 2.2618
C -1.1125 -1.1030 2.5397
H -0.8591 -1.5985 3.4744

Structure: COC(=O)[C@@H](N)C(=O)NCSC

39
C13H26
C 2.4003 0.9114 0.9610
H 2.9396 -1.1935 1.1457
H -1.0002 -1.6549 -0.9574
C 0.2253 -0.4538 1.2362
H -1.7005 -1.3817 1.3919
H -3.4037 0.1787 -0.7223
H -3.6966 -1.7592 0.7733
H -2.6247 -1.8225 -2.8912
H 2.1822 0.2836 3.0434
C -3.6698 -1.9032 -0.3047
H 0.3042 -0.3479 2.3181
C 0.9290 0.7012 0.5237
H 3.4729 1.4437 2.7622
H 3.3031 -0.4986 -0.4375
H -2.7795 -0.0769 -3.0964
H 1.2491 -0.4034 -1.2976
H 2.3414 3.0179 0.4275
C -3.1465 -0.9321 -2.5331
C -1.4593 -0.7042 -0.6504
C 3.2810 -0.2945 0.6327
H 4.3062 -0.1011 0.9531
H -1.7672 0.3604 1.1866
H -3.1775 -2.8575 -0.5060
H 1.2079 1.3353 -1.5331
H -4.2046 -1.0517 -2.7659
C 2.9760 2.1451 0.2618
H 3.9674 2.3699 0.6578
H 1.7917 1.9819 2.7525
H -4.6996 -1.9813 -0.6532
C 0.7457 0.5159 -0.9826
C 2.4595 1.1660 2.4689
C -0.7272 0.4260 -1.3721
C -2.9466 -0.7698 -1.0282
H -1.2233 1.3730 -1.1292
H 3.0776 1.9967 -0.8122
H 0.3996 1.6233 0.8028
C -1.2496 -0.5473 0.8548
H 0.7167 -1.3952 0.9714
H -0.7998 0.3001 -2.4521

Structure: CC(C)[C@H]1CC[C@H](C(C)(C)C)CC1

27
C9H16O2
H 2.0173 1.3243 1.3263
H 0.8724 -2.6243 -0.9045
H 0.1991 -0.8827 1.5930
C 1.8654 2.3764 -0.5089
H 0.4178 3.9339 -0.5394
H -1.1833 -1.2386 -1.0839
C 0.8820 3.2440 -1.2425
C -0.9189 0.7659 0.8070
H -1.5735 0.7525 1.6757
H 0.0776 2.6377 -1.6599
H 0.8385 0.1263 -1.2036
O 0.0400 1.8033 0.9975
H -2.6894 -2.8027 0.1628
H -0.5645 -3.6412 -0.8249
C -0.0121 -2.8544 -0.3119
H 0.3203 -3.2527 0.6489
H 1.9787 -0.6053 -0.0693
C -0.8889 -1.6263 -0.1018
H -1.8988 -2.3450 1.6705
H -1.5239 0.9751 -0.0845
O 3.0586 2.4113 -0.7146
H -2.8320 -1.1530 0.7639
C 1.3078 1.3885 0.4992
H 1.3953 3.7882 -2.0287
C -0.1239 -0.5183 0.6118
C 1.0910 0.0162 -0.1444
C -2.1525 -1.9992 0.6663

Structure: CC(=O)[C@@H]1C[C@H](C(C)C)CO1

46
C15H24N2O3SSi
O 1.3094 -2.2816 -2.0296
H -3.4467 -1.0728 1.4057
O -1.2201 3.8203 1.6139
H 3.1587 1.1197 -0.5956
H 2.3741 -0.1892 -1.4936
H 3.0307 -1.2297 3.5180
H -0.6222 -0.5928 -0.9381
H 2.0629 0.8823 2.6239
H -0.9069 -4.5520 -0.9909
C -0.5449 -1.5299 -0.3897
H 0.0982 4.1100 -1.0326
H -3.2741 1.1230 0.8940
H 2.8978 1.2702 -2.3335
N 0.0192 -4.1543 -1.0590
C -1.5061 2.9181 0.8657
H 1.5494 3.8707 -1.9974
C -2.4170 -0.8283 1.1449
C -2.3548 0.6085 0.6032
H -1.1917 1.3666 2.2332
C -1.1993 1.4630 1.1428
O -1.0626 -2.6478 -2.6730
C -0.3686 1.3266 -2.5180
H 0.8283 1.9585 1.2147
H 0.5133 -4.1393 -0.1693
C -1.9227 -1.8839 0.1590
S -0.0252 -2.6527 -1.6892
H -2.0175 3.1291 -0.0946
C 0.8282 -0.1095 1.1782
H 2.2691 -3.3918 2.5385
H -1.8772 -2.8547 0.6564
H -1.8428 -0.8926 2.0718
H -2.3544 0.6040 -0.4900
C 0.2599 1.1965 0.6642
H 1.6500 3.8800 -0.2373
N 0.9848 -2.5188 1.1925
C 1.7626 -0.0742 2.2151
H -0.0055 1.8702 -3.3938
C 2.4626 0.8938 -1.4059
C 1.0386 3.5618 -1.0831
H -2.6154 -1.9649 -0.6800
C 0.4843 -1.3806 0.6955
Si 0.8132 1.7033 -1.1135
H -1.3802 1.6848 -2.3200
C 2.3032 -1.2460 2.7201
C 1.8804 -2.4492 2.1770
H -0.4229 0.2755 -2.8008

Structure: C[Si](C)(C)[C@@H]1c2cccnc2[C@@H](S(N)(=O)=O)CCC[C@@H]1C=O

46
C15H24N2O3SSi
H 2.4619 -1.1866 0.4229
C 0.2665 0.6012 2.6648
C 0.0009 -2.1480 0.3976
C 0.2062 0.2860 1.3049
C 0.9741 1.0870 0.4488
H -2.0395 2.0974 0.0528
H 0.4356 -1.8410 -1.7039
H 2.3966 3.2088 2.4727
H -1.6048 0.3582 -2.4569
C -0.6924 -0.8465 0.8555
C 1.0283 0.7864 -1.0228
H -3.7012 -1.5872 1.4910
H -3.7355 1.6129 0.0168
H 2.3588 3.2575 -0.8190
C 0.6912 -2.8349 1.5626
H -4.5062 -1.4010 -0.0665
H 1.2098 -3.2144 -0.9761
H 0.1387 0.2259 -1.3052
H -2.8012 1.4264 1.5029
H -3.1845 -0.3958 -2.3750
N 1.7486 2.0942 0.8729
O -0.2811 2.9534 -1.5276
C 1.0452 1.6567 3.1100
Si -2.2639 -0.3567 -0.1244
H 2.2457 -0.2201 -2.4649
H -1.7492 -1.4035 -2.3377
C -2.7525 1.3549 0.4148
H -3.2648 -2.6290 0.1365
C 0.9611 -2.1648 -0.8043
C -3.5477 -1.6107 0.4111
H 3.1599 0.5279 -1.1489
O 0.8799 1.8094 -3.4030
H 1.3363 -3.6893 1.2797
C -2.1627 -0.4544 -1.9921
O 0.5613 -2.5330 2.7230
H -0.8031 -2.8529 0.1363
H 3.1036 -1.9580 -1.0069
N 2.1667 3.1785 -1.8162
C 1.7719 2.3774 2.1746
H -1.1889 -1.1558 1.7843
C 2.2656 -1.3672 -0.6372
H 1.0964 1.9112 4.1582
H -0.2919 -0.0005 3.3686
C 2.2576 -0.0378 -1.3892
S 0.8479 2.2490 -2.0425
H 2.9546 2.8287 -2.3432

Structure: C[Si](C)(C)[C@@H]1c2cccnc2[C@@H](S(N)(=O)=O)CCC[C@H]1C=O